Distorted molecules, computed positions (Å), displacements from the relaxed shape (Å), forces (eV/Å, ±0.009) and work on the way back, half of force times distance (eV). Atoms in the order of the SMILES, hydrogens last

# FC[C@H]1CCN=N1

atom	x (Å)	y (Å)	z (Å)	dx (Å)	dy (Å)	dz (Å)	Fx (eV/Å)	Fy (eV/Å)	Fz (eV/Å)	work (eV)
F1	0.900	1.112	-1.450	0.000	0.000	0.000	-0.046	-0.020	0.038	0.000
C2	0.499	-0.202	-1.649	0.000	0.000	0.000	0.614	-0.191	-0.218	0.000
C3	-0.264	-0.682	-0.437	0.000	0.000	0.000	0.761	-1.376	-1.126	0.000
C4	0.415	-0.380	0.898	0.000	0.000	0.000	-0.205	0.149	0.044	0.000
C5	-0.381	0.825	1.388	0.000	0.000	0.000	-0.443	-0.477	-0.968	0.000
N6	-1.611	0.854	0.556	0.000	0.000	0.000	-0.734	-3.130	-4.425	0.000
N7	-1.548	-0.099	-0.580	0.010	-0.159	-0.190	-0.510	5.501	6.832	1.089
H8	-0.129	-0.228	-2.538	0.000	0.000	0.000	0.020	-0.022	0.028	0.000
H9	1.396	-0.801	-1.804	0.000	0.000	0.000	0.052	0.045	-0.040	0.000
H10	-0.499	-1.736	-0.584	0.000	0.000	0.000	0.624	-0.403	-0.023	0.000
H11	0.312	-1.220	1.581	0.000	0.000	0.000	-0.013	-0.023	-0.028	0.000
H12	1.472	-0.155	0.778	0.000	0.000	0.000	0.001	-0.058	-0.058	0.000
H13	-0.680	0.777	2.431	0.000	0.000	0.000	-0.099	-0.022	-0.005	0.000
H14	0.126	1.775	1.220	0.000	0.000	0.000	-0.022	0.027	-0.051	0.000

Sum of the work: 1.089 eV. Energy above the relaxed shape: 1.392 eV

# OC\C=C/C=C/C=C/[C@H]1CO1

atom	x (Å)	y (Å)	z (Å)	dx (Å)	dy (Å)	dz (Å)	Fx (eV/Å)	Fy (eV/Å)	Fz (eV/Å)	work (eV)
O1	4.249	-0.938	2.221	-0.028	0.101	-0.034	2.638	-0.955	-1.676	0.057
C2	3.684	-0.700	0.970	-0.115	-0.006	0.012	4.181	3.161	-0.059	0.250
C3	3.295	0.689	0.833	-0.059	-0.043	-0.069	-1.172	5.017	1.126	0.112
C4	2.043	1.251	0.578	-0.069	0.082	-0.050	0.970	-6.979	0.106	0.322
C5	0.815	0.293	0.310	-0.140	-0.062	-0.001	3.837	2.573	-0.246	0.348
C6	-0.352	0.943	0.044	-0.098	0.057	0.003	1.454	-6.002	0.633	0.241
C7	-1.402	-0.059	-0.194	0.022	-0.150	0.066	-5.079	24.257	1.573	1.823
C8	-2.596	0.498	-0.572	0.032	-0.122	-0.048	4.166	6.445	1.873	0.371
C9	-3.699	-0.129	-0.954	0.120	0.063	-0.109	-8.594	-2.344	2.466	0.724
C10	-3.896	-0.942	-2.073	0.016	0.016	0.022	-3.498	-0.783	-1.324	0.049
O11	-3.670	-1.554	-0.886	-0.022	0.053	-0.035	1.629	-2.442	1.026	0.101
H12	3.589	-0.826	2.821	0.005	0.001	-0.063	-2.637	0.467	2.786	0.094
H13	2.986	-1.326	0.694	-0.022	0.050	0.049	-3.564	-3.531	-1.164	0.078
H14	4.512	-0.733	0.269	-0.136	0.114	-0.024	0.271	-0.830	-0.218	0.063
H15	4.143	1.438	1.192	0.026	-0.024	0.049	-1.719	-1.571	-1.038	0.029
H16	1.866	2.245	0.567	-0.071	0.006	-0.078	-0.386	3.032	0.015	-0.022
H17	1.137	-0.806	0.170	0.078	-0.083	-0.127	-1.424	1.866	0.433	0.160
H18	-0.367	1.983	0.055	0.004	0.018	0.006	-0.750	1.394	0.011	-0.011
H19	-1.311	-0.860	-0.333	0.009	0.127	-0.071	3.088	-20.623	-2.718	1.199
H20	-2.843	1.783	-0.586	-0.075	0.087	-0.075	1.334	-3.766	0.277	0.224
H21	-4.753	-0.032	-0.406	0.000	-0.167	-0.008	2.273	1.507	-1.033	0.122
H22	-4.831	-1.166	-2.541	0.051	0.005	-0.015	-1.036	0.382	0.191	0.027
H23	-3.221	-0.960	-2.785	-0.150	-0.033	-0.009	4.018	-0.274	-3.040	0.283

Sum of the work: 6.645 eV. Energy above the relaxed shape: 6.187 eV